Proton affinity by substituent, computed (gas phase, 298.15 K, machine-learned potential, ±1.9 kJ/mol)

| substituent | molecule | product | proton affinity (kJ/mol) |
| --- | --- | --- | --- |
| formyl | O=CCCC(=O)C=O | O=CC(=O)CCC=[OH+] | 819 |
| cyano | N#CC(=O)CCC=O | N#CC(=O)CCC=[OH+] | 791 |
| trifluoromethyl | O=CCCC(=O)C(F)(F)F | O=C(CCC=[OH+])C(F)(F)F | 801 |
| chloro | O=CCCC(=O)Cl | O=C(Cl)CCC=[OH+] | 805 |
| nitro | O=CCCC(=O)[N+](=O)[O-] | O=C(CCC=[OH+])[N+](=O)[O-] | 783 |
| acetyl | CC(=O)C(=O)CCC=O | CC(=O)C(=O)CCC=[OH+] | 833 |
| methylsulfonyl | CS(=O)(=O)C(=O)CCC=O | CS(=O)(=O)C(=O)CCC=[OH+] | 831 |
| methoxycarbonyl | COC(=O)C(=O)CCC=O | COC(=O)C(=O)CCC=[OH+] | 837 |